Bond dissociation enthalpy by substituent (computed, isolated molecules, 298.15 K, machine-learned potential, ±0.02 eV)

substituent: molecule; product; bond dissociation enthalpy (eV)
- trifluoromethyl: C=CCc1cccc(C(F)(F)F)c1; C=CCc1[c]ccc(C(F)(F)F)c1 + [H]; 4.907
- methyl: C=CCc1cccc(C)c1; C=CCc1[c]ccc(C)c1 + [H]; 4.899
- dimethylphosphino: C=CCc1cccc(P(C)C)c1; C=CCc1[c]ccc(P(C)C)c1 + [H]; 4.889
- H: allylbenzene, C=CCc1ccccc1; C=CCc1[c]cccc1 + [H]; 4.886
- acetyl: C=CCc1cccc(C(C)=O)c1; C=CCc1[c]ccc(C(C)=O)c1 + [H]; 4.889
- carboxy: C=CCc1cccc(C(=O)O)c1; C=CCc1[c]ccc(C(=O)O)c1 + [H]; 4.895

- H: CNC(=O)NCC(=O)O; [CH3] + [NH]C(=O)NCC(=O)O; 3.904
- methylsulfonyl: CS(=O)(=O)CNC(=O)NCC(=O)O; [CH2]S(C)(=O)=O + [NH]C(=O)NCC(=O)O; 4.151
- hydroxymethyl: O=C(O)CNC(=O)NCCO; [NH]C(=O)NCC(=O)O + [CH2]CO; 4.041
- tert-butyl: CC(C)(C)CNC(=O)NCC(=O)O; [CH2]C(C)(C)C + [NH]C(=O)NCC(=O)O; 4.018
- bromo: O=C(O)CNC(=O)NCBr; [NH]C(=O)NCC(=O)O + [CH2]Br; 3.984
- methoxycarbonyl: COC(=O)CNC(=O)NCC(=O)O; [CH2]C(=O)OC + [NH]C(=O)NCC(=O)O; 3.798
- isopropyl: CC(C)CNC(=O)NCC(=O)O; [CH2]C(C)C + [NH]C(=O)NCC(=O)O; 3.995
- methoxy: COCNC(=O)NCC(=O)O; [CH2]OC + [NH]C(=O)NCC(=O)O; 4.039